Calculated isomers (gas phase, 298.15 K):

C6H7F3O4S (±0.2 kcal/mol)

isomer: ΔH relative to the lowest isomer listed (kcal/mol)
CS(=O)(=O)CC(=O)/C=C\OC(F)(F)F: 1.8
CS(=O)(=O)CC(=O)/C=C/OC(F)(F)F: 0.0

C11H8F2 (±0.6 kcal/mol)

C#Cc1cccc(/C=C/C(F)F)c1: 55.9
FC(F)c1cccc2ccccc12: 0.9
FC(F)c1ccc2ccccc2c1: 0.0

C10H13N (±0.2 kcal/mol)

Cc1ccc(C/C=C/N)cc1: 0.8
Cc1ccc(C/C=C\N)cc1: 0.0

C16H29NO3 (±0.3 kcal/mol)

CCO[C@@H]1C[C@@H]2CC[C@@H](C)CO[C@H]2CC[C@@H]1C(=O)CN: 1.4
CCO[C@@H]1C[C@@H]2CC[C@H](C)CO[C@@H]2CC[C@H]1C(=O)CN: 0.6
CCO[C@@H]1C[C@@H]2CC[C@@H](C)CO[C@H]2CC[C@H]1C(=O)CN: 0.5
CCO[C@@H]1C[C@H]2CC[C@@H](C)CO[C@@H]2CC[C@H]1C(=O)CN: 0.0

C10H16O2S (±0.2 kcal/mol)

C[S@@](=O)[C@@H]1CC[C@@H](C2CCC2)C1=O: 0.6
C[S@@](=O)[C@H]1CC[C@H](C2CCC2)C1=O: 0.2
C[S@@](=O)[C@@H]1CC[C@H](C2CCC2)C1=O: 0.1
C[S@@](=O)[C@H]1CC[C@@H](C2CCC2)C1=O: 0.0

C8H9N3 (±0.5 kcal/mol)

CC#CC[C@@](N)(C#N)CC#N: 39.8
[N-]=[N+]=CCc1ccc(N)cc1: 28.8
c1ccc([C@@H]2CN=NN2)cc1: 26.2
c1cc([C@@H]2CCN=N2)ccn1: 23.0
CC(=[N+]=[N-])c1ccc(N)cc1: 22.6
N/C=C\C=N\c1ccncc1: 7.4
C[C@@](N)(C#N)c1ccncc1: 0.6
N#CC[C@@H](N)c1ccncc1: 0.0

C9H19N2OP (±0.6 kcal/mol)

CN[C@@H]1C[C@@H](C(C)=O)[C@H](P(C)C)N1: 21.7
CP(C)[C@@H](N)C(=O)NCC1CCC1: 18.8
CC(=O)N[C@@H]1C[C@@H](C)[C@H](P(C)C)N1: 0.0

C10H15N3O2S2 (±0.3 kcal/mol)

NS(=O)(=O)[C@@H]1CCCC[C@@H]1/N=C\c1cnsc1: 5.4
NS(=O)(=O)[C@@H]1CCCC[C@H]1/N=C\c1cnsc1: 4.4
NS(=O)(=O)[C@@H]1CCCC[C@H]1/N=C/c1cnsc1: 0.2
NS(=O)(=O)[C@@H]1CCCC[C@@H]1/N=C/c1cnsc1: 0.0